Calculated bond lengths and angles (isolated molecules, atoms numbered as in the SMILES, hydrogens last)

CN1C[C@@]2(C(C)(C)C)CCNC[C@@H]2C[C@H]1CNc1ccncc1:

bond     length (Å)
C1-N2    1.455
N2-C3    1.473
C3-C4    1.557
C4-C5    1.594
C5-C6    1.537
C5-C7    1.536
C5-C8    1.541
C4-C9    1.550
C9-C10   1.528
C10-N11  1.462
N11-C12  1.462
C12-C13  1.529
C13-C14  1.517
C14-C15  1.546
C15-C16  1.527
C16-N17  1.445
N17-C18  1.371
C18:C19  1.398
C19:C20  1.389
C20:N21  1.333
N21:C22  1.340
C22:C23  1.382
C15-N2   1.468
C23:C18  1.402
C13-C4   1.545
C1-H24   1.089
C1-H25   1.101
C1-H26   1.088
C3-H27   1.092
C3-H28   1.095
C6-H29   1.092
C6-H30   1.085
C6-H31   1.089
C7-H32   1.091
C7-H33   1.090
C7-H34   1.089
C8-H35   1.091
C8-H36   1.086
C8-H37   1.087
C9-H38   1.095
C9-H39   1.090
C10-H40  1.089
C10-H41  1.091
N11-H42  1.013
C12-H43  1.087
C12-H44  1.092
C13-H45  1.097
C14-H46  1.092
C14-H47  1.091
C15-H48  1.099
C16-H49  1.093
C16-H50  1.096
N17-H51  1.010
C19-H52  1.080
C20-H53  1.083
C22-H54  1.083
C23-H55  1.082

angle      value (degrees)
C1-N2-C3   107.9
C1-N2-C15  112.2
C3-N2-C15  113.9
N2-C3-C4   114.9
C3-C4-C5   109.2
C3-C4-C9   106.8
C3-C4-C13  105.6
C5-C4-C9   112.7
C5-C4-C13  118.0
C9-C4-C13  103.7
C4-C5-C6   115.7
C4-C5-C7   109.0
C4-C5-C8   114.4
C6-C5-C7   107.1

CN1C[C@@]2(C(C)(C)C)CCNC[C@H]2C[C@H]1CNc1ccncc1:

bond     length (Å)
C1-N2    1.454
N2-C3    1.463
C3-C4    1.543
C4-C5    1.577
C5-C6    1.534
C5-C7    1.535
C5-C8    1.534
C4-C9    1.539
C9-C10   1.529
C10-N11  1.468
N11-C12  1.456
C12-C13  1.546
C13-C14  1.533
C14-C15  1.536
C15-C16  1.529
C16-N17  1.448
N17-C18  1.378
C18:C19  1.401
C19:C20  1.382
C20:N21  1.340
N21:C22  1.333
C22:C23  1.390
C15-N2   1.464
C23:C18  1.397
C13-C4   1.559
C1-H24   1.088
C1-H25   1.101
C1-H26   1.089
C3-H27   1.092
C3-H28   1.101
C6-H29   1.091
C6-H30   1.091
C6-H31   1.088
C7-H32   1.090
C7-H33   1.091
C7-H34   1.089
C8-H35   1.090
C8-H36   1.091
C8-H37   1.090
C9-H38   1.091
C9-H39   1.089
C10-H40  1.093
C10-H41  1.091
N11-H42  1.009
C12-H43  1.092
C12-H44  1.092
C13-H45  1.093
C14-H46  1.092
C14-H47  1.088
C15-H48  1.106
C16-H49  1.095
C16-H50  1.090
N17-H51  1.007
C19-H52  1.082
C20-H53  1.083
C22-H54  1.083
C23-H55  1.079

angle      value (degrees)
C1-N2-C3   109.0
C1-N2-C15  110.9
C3-N2-C15  111.2
N2-C3-C4   114.1
C3-C4-C5   109.0
C3-C4-C9   109.7
C3-C4-C13  109.0
C5-C4-C9   109.3
C5-C4-C13  111.9
C9-C4-C13  108.0
C4-C5-C6   111.4
C4-C5-C7   111.2
C4-C5-C8   112.7
C6-C5-C7   107.4

C=C[C@@H]1C[C@@H](OCC)Cc2cnccc21:

bond     length (Å)
C1=C2    1.332
C2-C3    1.500
C3-C4    1.531
C4-C5    1.517
C5-O6    1.418
O6-C7    1.414
C7-C8    1.509
C5-C9    1.523
C9-C10   1.506
C10:C11  1.395
C11:N12  1.331
N12:C13  1.337
C13:C14  1.386
C14:C15  1.394
C15-C3   1.516
C15:C10  1.396
C1-H16   1.080
C1-H17   1.082
C2-H18   1.086
C3-H19   1.093
C4-H20   1.093
C4-H21   1.089
C5-H22   1.097
C7-H23   1.096
C7-H24   1.095
C8-H25   1.089
C8-H26   1.088
C8-H27   1.088
C9-H28   1.094
C9-H29   1.090
C11-H30  1.085
C13-H31  1.082
C14-H32  1.082

angle        value (degrees)
C1-C2-C3     124.4
C2-C3-C4     110.2
C2-C3-C15    111.8
C4-C3-C15    111.5
C3-C4-C5     111.2
C4-C5-O6     106.6
C4-C5-C9     109.4
O6-C5-C9     112.4
C5-O6-C7     114.1
O6-C7-C8     108.0
C5-C9-C10    112.2
C9-C10-C11   119.8
C9-C10-C15   122.3
C11-C10-C15  117.9